# Reaction enthalpies from bond strengths, computed (isolated molecules, 298.15 K, bond dissociation enthalpies in kcal/mol, from a machine-learned potential, ±0.5 kcal/mol)

COc1c[nH]c(C(=O)O)n1 + ClCl -> COc1nc(C(=O)O)[nH]c1Cl + Cl; broken C-H in COc1c[nH]c(C(=O)O)n1 122.5, Cl-Cl in ClCl 57.8; formed C-Cl in COc1nc(C(=O)O)[nH]c1Cl 101.7, H-Cl in Cl 103.0; ΔH 180.3 - 204.7 = -24.4 kcal/mol

COc1c[nH]c(C(C)(C)C)n1 + C -> COC + CC(C)(C)c1ncc[nH]1; broken O-C in COc1c[nH]c(C(C)(C)C)n1 106.2, C-H in C 104.7; formed O-C in COC 83.5, C-H in CC(C)(C)c1ncc[nH]1 117.4; ΔH 210.9 - 200.9 = 10.0 kcal/mol